**Castle cut from silver chloride, Ag29Cl29, calculated**

Root-mean-square spreads of the atoms along three axes (Å): as cut 5.5 × 5.1 × 3.3, relaxed 3.9 × 3.1 × 2.1

Energy released: 21.3 eV, ±2%